# Calculated bond strengths (gas phase, 298.15 K, ±2 kJ/mol)

## CC(C)(C)CNS(=O)(=O)CC#N

bond  radicals formed                    bond dissociation enthalpy (kJ/mol)
C-C   [CH3] + C[C](C)CNS(=O)(=O)CC#N     369
C-C   C[C](C)C + [CH2]NS(=O)(=O)CC#N     352
C-N   [CH2]C(C)(C)C + N#CCS([NH])(=O)=O  390
N-S   CC(C)(C)C[NH] + N#CC[S](=O)=O      327
C-S   CC(C)(C)CN[S](=O)=O + [CH2]C#N     263
C-C   [CH2]S(=O)(=O)NCC(C)(C)C + [C]#N   493
C-H   [CH2]C(C)(C)CNS(=O)(=O)CC#N + [H]  430
C-H   CC(C)(C)[CH]NS(=O)(=O)CC#N + [H]   400
N-H   CC(C)(C)C[N]S(=O)(=O)CC#N + [H]    424
C-H   CC(C)(C)CNS(=O)(=O)[CH]C#N + [H]   399

## CS(=O)(=O)c1ccnc(N)c1

bond  radicals formed                  bond dissociation enthalpy (kJ/mol)
C-S   [CH3] + Nc1cc([S](=O)=O)ccn1     302
C-S   C[S](=O)=O + Nc1c[c]ccn1         340
C-N   CS(=O)(=O)c1c[c]ncc1 + [NH2]     446
C-H   [CH2]S(=O)(=O)c1ccnc(N)c1 + [H]  437
C-H   CS(=O)(=O)c1[c]cnc(N)c1 + [H]    486
C-H   CS(=O)(=O)c1c[c]nc(N)c1 + [H]    452
N-H   CS(=O)(=O)c1ccnc([NH])c1 + [H]   406
C-H   CS(=O)(=O)c1[c]c(N)ncc1 + [H]    480

## CC(C)(C)c1ncc(CN)cn1

bond  radicals formed                  bond dissociation enthalpy (kJ/mol)
C-C   [CH3] + C[C](C)c1ncc(CN)cn1      315
C-C   C[C](C)C + NCc1cn[c]nc1          412
C-C   CC(C)(C)c1nc[c]cn1 + [CH2]N      405
C-N   [CH2]c1cnc(C(C)(C)C)nc1 + [NH2]  308
C-H   [CH2]C(C)(C)c1ncc(CN)cn1 + [H]   429
C-H   CC(C)(C)c1n[c]c(CN)cn1 + [H]     438
C-H   CC(C)(C)c1ncc([CH]N)cn1 + [H]    335
N-H   CC(C)(C)c1ncc(C[NH])cn1 + [H]    419

## CC(=O)NCOC(=O)COC(F)(F)F

bond  radicals formed                     bond dissociation enthalpy (kJ/mol)
C-C   [CH3] + O=[C]NCOC(=O)COC(F)(F)F     376
C-N   C[C]=O + [NH]COC(=O)COC(F)(F)F      412
C-N   CC([NH])=O + [CH2]OC(=O)COC(F)(F)F  417
C-O   [CH2]NC(C)=O + [O]C(=O)COC(F)(F)F   372
C-O   CC(=O)NC[O] + O=[C]COC(F)(F)F       423
C-C   CC(=O)NCO[C]=O + [CH2]OC(F)(F)F     377
C-O   [CH2]C(=O)OCNC(C)=O + [O]C(F)(F)F   377
C-O   CC(=O)NCOC(=O)C[O] + F[C](F)F       435
C-F   CC(=O)NCOC(=O)CO[C](F)F + [F]       534
C-H   [CH2]C(=O)NCOC(=O)COC(F)(F)F + [H]  412
N-H   CC(=O)[N]COC(=O)COC(F)(F)F + [H]    464
C-H   CC(=O)N[CH]OC(=O)COC(F)(F)F + [H]   414
C-H   CC(=O)NCOC(=O)[CH]OC(F)(F)F + [H]   388

## CC(=O)Oc1cccc(CN)n1

bond  radicals formed                 bond dissociation enthalpy (kJ/mol)
C-C   [CH3] + NCc1cccc(O[C]=O)n1      388
C-O   C[C]=O + NCc1cccc([O])n1        331
C-O   CC([O])=O + NCc1ccc[c]n1        411
C-C   CC(=O)Oc1ccc[c]n1 + [CH2]N      391
C-N   [CH2]c1cccc(OC(C)=O)n1 + [NH2]  313
C-H   [CH2]C(=O)Oc1cccc(CN)n1 + [H]   413
C-H   CC(=O)Oc1[c]ccc(CN)n1 + [H]     478
C-H   CC(=O)Oc1c[c]cc(CN)n1 + [H]     469
C-H   CC(=O)Oc1cc[c]c(CN)n1 + [H]     477
C-H   CC(=O)Oc1cccc([CH]N)n1 + [H]    319
N-H   CC(=O)Oc1cccc(C[NH])n1 + [H]    417

## NCCN=CCC(N)=O

bond  radicals formed           bond dissociation enthalpy (kJ/mol)
C-N   [NH2] + [CH2]CN=CCC(N)=O  370
C-C   [CH2]N + [CH2]N=CCC(N)=O  307
C-N   [CH2]CN + [N]=CCC(N)=O    335
C-C   [CH]=NCCN + [CH2]C(N)=O   375
C-C   [CH2]C=NCCN + N[C]=O      329
C-N   NCCN=CC[C]=O + [NH2]      425
N-H   [NH]CCN=CCC(N)=O + [H]    419
C-H   N[CH]CN=CCC(N)=O + [H]    392
C-H   NC[CH]N=CCC(N)=O + [H]    372
C-H   NCCN=[C]CC(N)=O + [H]     407
C-H   NCCN=C[CH]C(N)=O + [H]    364
N-H   [NH]C(=O)CC=NCCN + [H]    484